## Enthalpies of isomers (computed, isolated molecules, 298.15 K)

### C16H27N3O3Si (±1.4 kJ/mol)

| isomer | ΔH relative to the lowest isomer listed (kJ/mol) |
| --- | --- |
| Cc1c[nH]cc1NC(=O)[C@H]1C[C@@H]([Si](C)(C)C)[C@H]1C(=O)NCCO | 0.0 |
| Cc1c[nH]cc1NC(=O)[C@H]1C[C@H]([Si](C)(C)C)[C@@H]1C(=O)NCCO | 2.0 |
| Cc1c[nH]cc1NC(=O)[C@H]1C[C@@H]([Si](C)(C)C)[C@@H]1C(=O)NCCO | 3.2 |
| Cc1c[nH]cc1NC(=O)[C@H]1C[C@H]([Si](C)(C)C)[C@H]1C(=O)NCCO | 7.2 |

### C8H15NO5 (±3 kJ/mol)

| isomer | ΔH relative to the lowest isomer listed (kJ/mol) |
| --- | --- |
| CC(=O)N[C@@H]1[C@@H](O)CC[C@H](O)O[C@H]1O | 0.0 |
| COC(CNC(C)=O)(CC(=O)O)OC | 2.6 |
| COC(CNC(C)=O)(OC)OC(C)=O | 25.0 |
| CO[C@H](CCO)C(=O)NCOC(C)=O | 30.7 |
| COC(=O)C(CNC(C)=O)(OC)OC | 74.4 |

### C11H15Cl (±2 kJ/mol)

| isomer | ΔH relative to the lowest isomer listed (kJ/mol) |
| --- | --- |
| CC[C@H](Cl)Cc1ccc(C)cc1 | 0.0 |
| CC(C)(CCl)Cc1ccccc1 | 3.0 |
| C[C@H](CCCl)Cc1ccccc1 | 17.2 |

### C6H10NOP (±0.8 kJ/mol)

| isomer | ΔH relative to the lowest isomer listed (kJ/mol) |
| --- | --- |
| CP(C)/C=C/[C@H](O)C#N | 0.0 |
| CP(C)/C=C\[C@H](O)C#N | 3.4 |

### C10H11N3 (±2 kJ/mol)

| isomer | ΔH relative to the lowest isomer listed (kJ/mol) |
| --- | --- |
| Nc1ccc(-c2ccc(N)[nH]2)cc1 | 0.0 |
| C=Cc1ccc2nc(CN)[nH]c2c1 | 14.3 |
| Cc1ccc(-c2cc(N)n[nH]2)cc1 | 21.0 |
| C=Cc1nc2ccc(CN)cc2[nH]1 | 22.4 |
| Nc1ccc2nc(C3CC3)[nH]c2c1 | 32.9 |
| C/N=C(\N)Cc1ccc(C#N)cc1 | 35.6 |
| Nc1cc(Cc2ccccc2)[nH]n1 | 37.9 |
| Nc1cc(Cc2ccccc2)n[nH]1 | 47.1 |
| N#CCC/N=C/c1ccc(N)cc1 | 53.2 |
| C/N=C(\CC#N)c1ccc(N)cc1 | 70.9 |
| C/N=C(\C#N)Cc1ccc(N)cc1 | 76.0 |
| N#CCc1nccc(C2CCC2)n1 | 105.6 |

### C9H16O3 (±2 kJ/mol)

| isomer | ΔH relative to the lowest isomer listed (kJ/mol) |
| --- | --- |
| CC(=O)C[C@H](OC(C)=O)C(C)C | 0.0 |
| CC(=O)O[C@H](CC=O)C(C)(C)C | 25.2 |
| CC(=O)CCC(=O)[C@H](O)C(C)C | 36.5 |
| C=C(C)[C@H](CCCO)OC(C)=O | 82.6 |
| CC(=O)CCC(O)(O)C1CCC1 | 90.4 |
| CC(=O)O[C@H](CCCO)C1CC1 | 110.1 |
| C=CC[C@](O)(CCC(C)=O)OC | 128.9 |
| CO[C@](O)(CCC(C)=O)C1CC1 | 145.0 |
| O=C(CCCO)[C@H](O)C1CCC1 | 149.9 |
| C=C(CCO)CO/C=C\CCO | 229.3 |
| C=C[C@H](OC)OC/C=C/CCO | 270.6 |
| C=C[C@H](COC)OC/C=C/OC | 331.7 |

### C7H9FO2 (±1.9 kJ/mol)

| isomer | ΔH relative to the lowest isomer listed (kJ/mol) |
| --- | --- |
| O=C[C@H]1C[C@H](F)CCC1=O | 0.0 |
| O=C[C@H]1CCC(=O)[C@@H](F)C1 | 14.7 |
| O=C[C@H]1CC[C@@H](CF)C1=O | 22.3 |
| FCCOCc1ccco1 | 120.6 |
| C#CC[C@H](F)COC(C)=O | 125.6 |
| C#CC[C@H](F)CC(=O)OC | 133.0 |

### C13H19N3O6S2 (±4 kJ/mol)

| isomer | ΔH relative to the lowest isomer listed (kJ/mol) |
| --- | --- |
| O=C(N[C@H]1CO[C@@H]2CCOC[C@H]2C1)c1csnc1S(=O)(=O)NCO | 0.0 |
| C#C[C@]1(O)Cc2noc(S(N)(=O)=O)c2[C@@H](S(=O)(=O)NC(C)(C)C)C1 | 240.5 |
| CO[C@H]1COC[C@H](C(=O)O[C@H]2OCCCS2)[C@H](Sc2nnon2)C1 | 299.0 |